Conformers (computed, gas phase, atoms numbered as in the SMILES, hydrogens last, machine-learned potential, ±0.4 kJ/mol)

COc1cscc1C(=O)O

| conformer | shape | relative energy (kJ/mol) |
| --- | --- | --- |
| 1 | C1-O2-C3-C4 -1°; C6-C7-C8-O9 0°; C7-C8-O10-H16 0° | 0.0 |
| 2 | C1-O2-C3-C4 0°; C6-C7-C8-O9 0°; C7-C8-O10-H16 180° | 5.0 |
| 3 | C1-O2-C3-C4 0°; C6-C7-C8-O9 180°; C7-C8-O10-H16 -180° | 5.2 |
| 4 | C1-O2-C3-C4 -106°; C6-C7-C8-O9 175°; C7-C8-O10-H16 180° | 12.8 |

COc1cscc1C1CC1

| conformer | shape | relative energy (kJ/mol) |
| --- | --- | --- |
| 1 | C1-O2-C3-C4 1°; C6-C7-C8-C9 -86° | 0.0 |
| 2 | C1-O2-C3-C4 0°; C6-C7-C8-C9 144° | 1.0 |
| 3 | C1-O2-C3-C4 -103°; C6-C7-C8-C9 4° | 12.2 |

COc1cscc1Cl

| conformer | shape | relative energy (kJ/mol) |
| --- | --- | --- |
| 1 | C1-O2-C3-C4 0° | 0.0 |
| 2 | C1-O2-C3-C4 -104° | 11.0 |

COc1cscc1NC(C)=O

| conformer | shape | relative energy (kJ/mol) |
| --- | --- | --- |
| 1 | C1-O2-C3-C4 0°; C6-C7-N8-C9 -1°; C7-N8-C9-C10 -179° | 0.0 |
| 2 | C1-O2-C3-C4 0°; C6-C7-N8-C9 1°; C7-N8-C9-C10 178° | 0.1 |
| 3 | C1-O2-C3-C4 0°; C6-C7-N8-C9 0°; C7-N8-C9-C10 1° | 16.3 |